# Bonds broken and formed (computed, gas phase, 298.15 K, bond dissociation enthalpies in kJ/mol, machine-learned potential, ±1.9 kJ/mol)

CS(=O)C=CC=N + Br (hydrogen bromide) -> N=CBr + C=CS(C)=O
Broken: C-C in CS(=O)C=CC=N 425.8, Br-H in Br (hydrogen bromide) 364.7
Formed: C-Br in N=CBr 298.2, C-H in C=CS(C)=O 462.9
ΔH = 790.5 - 761.1 = 29.4 kJ/mol